Computed positions (bohr), displacements from the relaxed shape (bohr), forces (hartree/bohr, ±0.00018) and work on the way back, half of force times distance (hartree), distorted molecules. Atoms in the order of the SMILES, hydrogens last

## C[C@@H](CN(C)C)OC(=O)CC(F)(F)F

atom  x (bohr)  y (bohr)  z (bohr)  dx (bohr)  dy (bohr)  dz (bohr)  Fx (hartree/bohr)  Fy (hartree/bohr)  Fz (hartree/bohr)  work (hartree)
C1    3.502     3.849     -2.218    0.000      0.000      0.000      0.0003             0.0017             0.0015             0.0000
C2    1.770     2.245     -0.612    0.000      0.000      0.000      0.0001             -0.0037            -0.0063            0.0000
C3    -0.984    2.956     -0.975    0.000      0.000      0.000      0.0000             0.0017             -0.0001            0.0000
N4    -2.713    1.365     0.438     0.000      0.000      0.000      0.0004             -0.0001            0.0007             0.0000
C5    -2.673    1.965     3.121     0.000      0.000      0.000      -0.0003            0.0003             -0.0005            0.0000
C6    -5.264    1.636     -0.535    0.000      0.000      0.000      -0.0007            -0.0006            0.0000             0.0000
O7    2.068     -0.338    -1.438    0.000      0.000      0.000      0.0007             -0.0019            0.0258             0.0000
C8    2.039     -2.094    0.537     0.010      0.029      0.179      -0.0107            -0.0461            -0.2272            0.0211
O9    2.133     -1.755    2.593     0.000      0.000      0.000      0.0088             0.0354             0.1868             0.0000
C10   1.865     -4.680    -0.895    0.000      0.000      0.000      0.0010             0.0089             0.0172             0.0000
C11   2.246     -6.865    0.884     0.000      0.000      0.000      -0.0009            -0.0019            -0.0064            0.0000
F12   2.188     -9.041    -0.421    0.000      0.000      0.000      0.0002             -0.0022            0.0006             0.0000
F13   0.451     -7.008    2.641     0.000      0.000      0.000      -0.0005            0.0006             0.0015             0.0000
F14   4.476     -6.764    2.054     0.000      0.000      0.000      0.0009             0.0004             0.0011             0.0000
H15   5.462     3.286     -1.952    0.000      0.000      0.000      -0.0003            -0.0002            0.0000             0.0000
H16   3.026     3.652     -4.209    0.000      0.000      0.000      -0.0002            -0.0003            -0.0002            0.0000
H17   3.316     5.829     -1.691    0.000      0.000      0.000      0.0003             0.0007             -0.0003            0.0000
H18   2.310     2.343     1.368     0.000      0.000      0.000      0.0003             0.0016             0.0009             0.0000
H19   -1.420    2.754     -2.982    0.000      0.000      0.000      0.0004             -0.0001            0.0003             0.0000
H20   -1.212    4.971     -0.487    0.000      0.000      0.000      -0.0007            0.0001             0.0001             0.0000
H21   -0.806    1.626     3.905     0.000      0.000      0.000      -0.0001            0.0007             0.0002             0.0000
H22   -3.996    0.739     4.105     0.000      0.000      0.000      -0.0003            -0.0003            0.0003             0.0000
H23   -3.220    3.942     3.475     0.000      0.000      0.000      0.0003             -0.0002            0.0002             0.0000
H24   -6.526    0.382     0.499     0.000      0.000      0.000      0.0001             0.0002             -0.0002            0.0000
H25   -5.983    3.579     -0.345    0.000      0.000      0.000      0.0001             0.0002             0.0000             0.0000
H26   -5.314    1.116     -2.525    0.000      0.000      0.000      0.0002             0.0000             0.0002             0.0000
H27   3.267     -4.802    -2.392    0.000      0.000      0.000      0.0006             0.0031             0.0021             0.0000
H28   0.006     -4.859    -1.758    0.000      0.000      0.000      0.0001             0.0021             0.0017             0.0000

Sum of the work: 0.0211 hartree. Energy above the relaxed shape: 0.0193 hartree

## OC/C=C\C=C/CO

atom  x (bohr)  y (bohr)  z (bohr)  dx (bohr)  dy (bohr)  dz (bohr)  Fx (hartree/bohr)  Fy (hartree/bohr)  Fz (hartree/bohr)  work (hartree)
O1    -1.824    3.995     -0.808    -0.076     -0.171     -0.162     0.0899             0.0634             0.1088             0.0176
C2    -2.900    1.744     -0.962    -0.056     -0.034     0.212      0.0278             -0.0512            -0.0997            0.0105
C3    -1.174    0.217     -3.085    0.182      -0.090     0.003      -0.0795            0.0642             0.0240             0.0101
C4    -0.240    -1.974    -2.494    -0.103     -0.106     0.174      0.0462             -0.0130            -0.0865            0.0092
C5    0.158     -3.137    -0.119    0.075      0.029      0.093      -0.1195            -0.1336            -0.1678            0.0142
C6    1.079     -2.359    1.776     -0.260     -0.069     -0.024     0.1483             0.1259             0.2114             0.0262
C7    2.644     0.263     1.761     -0.143     0.125      -0.100     0.0430             -0.1122            0.0607             0.0131
O8    1.550     2.151     2.979     0.077      0.008      -0.144     -0.0761            0.0406             0.1144             0.0110
H9    -0.361    3.855     0.827     0.186      -0.040     0.129      -0.0605            0.0057             -0.0691            0.0102
H10   -3.031    0.441     0.522     0.037      -0.233     -0.034     -0.0047            -0.0057            0.0350             0.0000
H11   -4.652    2.104     -1.900    0.069      -0.046     0.038      -0.0206            -0.0096            -0.0010            0.0005
H12   -1.318    1.122     -5.015    0.016      0.038      -0.032     0.0077             -0.0188            0.0236             0.0007
H13   0.537     -2.778    -4.355    -0.200     0.038      -0.091     -0.0017            -0.0092            0.0370             0.0017
H14   -0.626    -5.074    -0.141    0.152      -0.051     -0.063     0.0033             0.0047             0.0039             0.0000
H15   1.481     -3.319    3.648     0.100      0.117      0.148      -0.0158            0.0030             -0.0285            0.0027
H16   4.541     -0.225    2.896     -0.075     -0.070     0.127      -0.0317            0.0044             -0.0297            0.0009
H17   3.119     0.829     -0.019    0.010      0.001      0.027      0.0093             0.0143             -0.0496            0.0006
H18   0.794     1.517     4.876     -0.220     -0.074     0.087      0.0347             0.0272             -0.0870            0.0086

Sum of the work: 0.1378 hartree. Energy above the relaxed shape: 0.1442 hartree

## C=C[C@@H](OC/C=C/S)c1ccco1

atom  x (bohr)  y (bohr)  z (bohr)  dx (bohr)  dy (bohr)  dz (bohr)  Fx (hartree/bohr)  Fy (hartree/bohr)  Fz (hartree/bohr)  work (hartree)
C1    -5.365    -3.599    -0.024    0.000      0.000      0.000      0.0014             -0.0004            0.0003             0.0000
C2    -4.393    -1.463    -0.924    0.000      0.000      0.000      0.0041             0.0025             -0.0095            0.0000
C3    -1.660    -0.777    -0.664    0.000      0.000      0.000      0.0183             0.0054             -0.0073            0.0000
O4    -0.524    -0.352    -3.169    0.208      0.054      -0.008     -0.1110            -0.0304            0.0146             0.0124
C5    1.869     0.267     -3.273    0.000      0.000      0.000      0.0659             0.0187             0.0021             0.0000
C6    3.555     -1.783    -2.294    0.000      0.000      0.000      0.0095             -0.0001            0.0024             0.0000
C7    5.117     -1.428    -0.346    0.000      0.000      0.000      -0.0008            -0.0006            -0.0013            0.0000
S8    7.178     -3.628    1.014     0.000      0.000      0.000      0.0005             -0.0010            0.0007             0.0000
C9    -1.307    1.506     0.954     0.000      0.000      0.000      -0.0010            -0.0009            -0.0010            0.0000
C10   -0.029    1.902     3.142     0.000      0.000      0.000      0.0006             -0.0002            0.0008             0.0000
C11   -0.428    4.498     3.800     0.000      0.000      0.000      -0.0005            -0.0002            -0.0009            0.0000
C12   -1.909    5.469     1.950     0.000      0.000      0.000      0.0005             -0.0005            0.0006             0.0000
O13   -2.467    3.676     0.197     0.000      0.000      0.000      -0.0003            0.0000             0.0000             0.0000
H14   -7.352    -4.027    -0.218    0.000      0.000      0.000      0.0001             0.0006             0.0006             0.0000
H15   -4.195    -4.975    0.936     0.000      0.000      0.000      -0.0001            0.0001             -0.0004            0.0000
H16   -5.562    -0.091    -1.891    0.000      0.000      0.000      -0.0006            -0.0001            0.0002             0.0000
H17   -0.643    -2.321    0.265     0.000      0.000      0.000      -0.0005            0.0004             -0.0006            0.0000
H18   2.223     0.613     -5.269    0.000      0.000      0.000      0.0063             0.0021             -0.0016            0.0000
H19   2.216     2.020     -2.233    0.000      0.000      0.000      0.0076             0.0037             0.0007             0.0000
H20   3.431     -3.609    -3.216    0.000      0.000      0.000      -0.0004            -0.0004            -0.0002            0.0000
H21   5.202     0.394     0.585     0.000      0.000      0.000      0.0002             0.0002             -0.0001            0.0000
H22   6.607     -5.553    -0.524    0.000      0.000      0.000      0.0002             0.0002             0.0001             0.0000
H23   1.053     0.510     4.155     0.000      0.000      0.000      0.0000             0.0001             -0.0001            0.0000
H24   0.289     5.495     5.417     0.000      0.000      0.000      0.0001             0.0001             0.0002             0.0000
H25   -2.695    7.310     1.620     0.000      0.000      0.000      0.0000             0.0002             -0.0003            0.0000

Sum of the work: 0.0124 hartree. Energy above the relaxed shape: 0.0113 hartree

## CC(=O)CC(=C=O)CO

atom  x (bohr)  y (bohr)  z (bohr)  dx (bohr)  dy (bohr)  dz (bohr)  Fx (hartree/bohr)  Fy (hartree/bohr)  Fz (hartree/bohr)  work (hartree)
C1    -3.049    -4.013    -0.127    0.000      0.000      0.000      0.0005             -0.0001            0.0005             0.0000
C2    -1.853    -1.450    -0.417    0.000      0.000      0.000      -0.0014            0.0008             -0.0008            0.0000
O3    -2.897    0.240     -1.559    0.000      0.000      0.000      0.0000             -0.0025            0.0006             0.0000
C4    0.708     -1.122    0.837     0.000      0.000      0.000      0.0004             -0.0001            -0.0002            0.0000
C5    2.145     1.212     0.094     0.000      0.000      0.000      0.0014             0.0002             0.0015             0.0000
C6    4.246     0.988     -1.218    0.000      0.000      0.000      0.0004             0.0003             0.0002             0.0000
O7    6.124     0.818     -2.346    0.000      0.000      0.000      -0.0001            -0.0002            0.0000             0.0000
C8    1.218     3.839     0.735     0.000      0.000      0.000      -0.0142            -0.0067            -0.0101            0.0000
O9    -0.464    4.826     -1.143    -0.096     -0.103     -0.040     0.0757             0.0755             0.0353             0.0082
H10   -5.024    -3.935    -0.669    0.000      0.000      0.000      -0.0002            0.0000             -0.0001            0.0000
H11   -2.859    -4.693    1.808     0.000      0.000      0.000      0.0000             0.0000             -0.0002            0.0000
H12   -2.057    -5.347    -1.346    0.000      0.000      0.000      -0.0001            -0.0001            0.0001             0.0000
H13   0.342     -1.104    2.877     0.000      0.000      0.000      0.0000             -0.0001            0.0000             0.0000
H14   1.813     -2.832    0.496     0.000      0.000      0.000      -0.0001            0.0004             0.0000             0.0000
H15   2.809     5.122     0.959     0.000      0.000      0.000      -0.0034            0.0027             -0.0046            0.0000
H16   0.258     3.712     2.566     0.000      0.000      0.000      0.0003             0.0009             -0.0006            0.0000
H17   -1.559    3.633     -1.588    0.000      0.000      0.000      -0.0591            -0.0710            -0.0216            0.0000

Sum of the work: 0.0082 hartree. Energy above the relaxed shape: 0.0075 hartree